Calculated electron affinities of radicals (isolated molecules, 298.15 K, machine-learned potential, ±0.5 kcal/mol)

radical: anion; electron affinity (kcal/mol)
[CH2]C(=O)OC(F)(F)F: [CH2-]C(=O)OC(F)(F)F; 59.5